Computed positions (Å), relaxed molecules. Atoms in the order of the SMILES, hydrogens last

N1: at (3.89, 2.39, 0.69)
C2: at (2.64, 1.96, 0.23)
C3: at (1.47, 2.58, 0.66)
C4: at (0.24, 2.19, 0.15)
C5: at (0.14, 1.19, -0.81)
C6: at (-1.19, 0.74, -1.36)
C7: at (-1.49, -0.69, -0.94)
O8: at (-1.52, -1.59, -1.76)
C9: at (-1.72, -0.90, 0.49)
C10: at (-2.03, -2.12, 0.97)
O11: at (-2.24, -2.29, 2.29)
C12: at (-2.16, -3.37, 0.13)
F13: at (-2.52, -4.42, 0.98)
C14: at (1.32, 0.57, -1.24)
C15: at (2.55, 0.95, -0.73)
H16: at (3.86, 2.82, 1.61)
H17: at (4.61, 1.69, 0.64)
H18: at (1.52, 3.37, 1.40)
H19: at (-0.66, 2.68, 0.50)
H20: at (-1.98, 1.40, -0.99)
H21: at (-1.20, 0.76, -2.45)
H22: at (-1.64, -0.08, 1.17)
H23: at (-2.46, -3.21, 2.44)
H24: at (-1.22, -3.63, -0.34)
H25: at (-2.92, -3.26, -0.63)
H26: at (1.27, -0.21, -1.99)
H27: at (3.45, 0.47, -1.09)

Bonds of each atom but hydrogen, with their lengths:
N1: C2 1.40, H16 1.02, H17 1.01
C2: N1 1.40, C3 1.39, C15 1.40
C3: C2 1.39, C4 1.39, H18 1.08
C4: C3 1.39, C5 1.39, H19 1.08
C5: C4 1.39, C6 1.51, C14 1.40
C6: C5 1.51, C7 1.52, H20 1.09, H21 1.09
C7: C6 1.52, O8 1.22, C9 1.46
O8: C7 1.22
C9: C7 1.46, C10 1.35, H22 1.07
C10: C9 1.35, O11 1.35, C12 1.51
O11: C10 1.35, H23 0.96
C12: C10 1.51, F13 1.40, H24 1.08, H25 1.08
F13: C12 1.40
C14: C5 1.40, C15 1.38, H26 1.08
C15: C2 1.40, C14 1.38, H27 1.08

Double bonds: C7=O8, C9=C10
Aromatic bonds: C2:C3, C2:C15, C3:C4, C4:C5, C5:C14, C14:C15

C9=C10 E: C7 and O11 on opposite sides

SMILES: Nc1ccc(CC(=O)/C=C(/O)CF)cc1

C1: at (-3.39, 1.52, -1.63)
C2: at (-2.49, 0.51, -0.99)
O3: at (-2.78, -0.22, -0.08)
O4: at (-1.27, 0.52, -1.57)
C5: at (-0.33, -0.40, -1.02)
C6: at (0.28, 0.13, 0.28)
C7: at (1.03, 1.37, 0.01)
N8: at (1.64, 2.32, -0.20)
C9: at (1.17, -0.92, 0.98)
C10: at (1.65, -0.39, 2.32)
C11: at (2.35, -1.35, 0.11)
H12: at (-2.97, 2.52, -1.49)
H13: at (-3.45, 1.34, -2.70)
H14: at (-4.37, 1.47, -1.18)
H15: at (-0.82, -1.35, -0.81)
H16: at (0.43, -0.53, -1.79)
H17: at (-0.54, 0.38, 0.95)
H18: at (0.53, -1.78, 1.15)
H19: at (0.81, -0.08, 2.95)
H20: at (2.31, 0.47, 2.19)
H21: at (2.21, -1.16, 2.85)
H22: at (2.97, -0.49, -0.14)
H23: at (2.04, -1.83, -0.81)
H24: at (2.97, -2.06, 0.66)

Bonds of each atom but hydrogen, with their lengths:
C1: C2 1.50, H12 1.09, H13 1.09, H14 1.08
C2: C1 1.50, O3 1.20, O4 1.35
O3: C2 1.20
O4: C2 1.35, C5 1.43
C5: O4 1.43, C6 1.53, H15 1.09, H16 1.09
C6: C5 1.53, C7 1.47, C9 1.54, H17 1.09
C7: C6 1.47, N8 1.15
N8: C7 1.15
C9: C6 1.54, C10 1.52, C11 1.53, H18 1.09
C10: C9 1.52, H19 1.09, H20 1.09, H21 1.09
C11: C9 1.53, H22 1.09, H23 1.08, H24 1.09

Double bond: C2=O3
Triple bond: C7#N8

C6 [C@H]: H17, C7, C9 anticlockwise seen from C5

SMILES: CC(=O)OC[C@H](C#N)C(C)C

O1: at (2.01, -0.19, 2.54)
C2: at (1.94, -0.43, 1.36)
C3: at (0.74, -0.17, 0.53)
C4: at (-0.40, 0.41, 1.09)
C5: at (-1.51, 0.66, 0.31)
C6: at (-1.48, 0.33, -1.04)
Br7: at (-2.99, 0.67, -2.11)
C8: at (-0.36, -0.25, -1.62)
C9: at (0.76, -0.49, -0.83)
H10: at (2.79, -0.88, 0.81)
H11: at (-0.39, 0.66, 2.15)
H12: at (-2.40, 1.11, 0.74)
H13: at (-0.36, -0.50, -2.67)
H14: at (1.64, -0.94, -1.26)

Bonds of each atom but hydrogen, with their lengths:
O1: C2 1.21
C2: O1 1.21, C3 1.48, H10 1.11
C3: C2 1.48, C4 1.40, C9 1.40
C4: C3 1.40, C5 1.38, H11 1.09
C5: C4 1.38, C6 1.39, H12 1.09
C6: C5 1.39, Br7 1.88, C8 1.39
Br7: C6 1.88
C8: C6 1.39, C9 1.39, H13 1.08
C9: C3 1.40, C8 1.39, H14 1.08

Double bond: O1=C2
Aromatic bonds: C3:C4, C3:C9, C4:C5, C5:C6, C6:C8, C8:C9

SMILES: O=Cc1ccc(Br)cc1